## Reaction enthalpies from bond strengths (calculated, gas phase, 298.15 K, bond dissociation enthalpies in kcal/mol, ±0.6 kcal/mol)

C#Cc1cocc1C(F)(F)F + F -> C#CF + FC(F)(F)c1ccoc1
Broken: C-C in C#Cc1cocc1C(F)(F)F 146.7, F-H in F 136.3
Formed: C-F in C#CF 129.6, C-H in FC(F)(F)c1ccoc1 120.3
ΔH = 283.0 - 249.9 = 33.1 kcal/mol

O=C(O)CN=CCCc1ccccc1 + [H][H] -> O=CCN=CCCc1ccccc1 + O
Broken: C-O in O=C(O)CN=CCCc1ccccc1 110.3, H-H in [H][H] 104.1
Formed: C-H in O=CCN=CCCc1ccccc1 89.5, O-H in O 118.6
ΔH = 214.4 - 208.1 = 6.3 kcal/mol